Conformers (computed, gas phase, atoms numbered as in the SMILES, hydrogens last, ±0.1 kcal/mol)

**C1CNC[C@H]2CCCN[C@H]2NC1**

conformer	shape	ΔE (kcal/mol)
1	C4 on C5 axial; N11 on C10 equatorial	0.00
2	C4 on C5 axial; N11 on C10 equatorial	1.18
3	C4 on C5 axial; N11 on C10 equatorial	4.29
4	C4 on C5 axial; N11 on C10 equatorial	4.39
5	differs in other angles	5.02

**C1CNC[C@H]2CCCN[C@@H]2NC1**

conformer	shape	ΔE (kcal/mol)
1	C4 on C5 equatorial; N11 on C10 equatorial	0.00
2	C4 on C5 equatorial; N11 on C10 equatorial	0.21
3	differs in other angles	0.84
4	differs in other angles	2.30
5	differs in other angles	4.08

**CO[C@H]1CCC[C@H](NNC(F)(F)F)N1**

conformer	shape	ΔE (kcal/mol)
1	C1-O2-C3-C4 175°; C6-C7-N8-N9 65°; C7-N8-N9-C10 145°; N8-N9-C10-F11 54°; O2 on C3 axial; N8 on C7 equatorial	0.00
2	C1-O2-C3-C4 166°; C6-C7-N8-N9 -171°; C7-N8-N9-C10 -101°; N8-N9-C10-F11 53°; O2 on C3 equatorial; N8 on C7 axial; hydrogen bond N9-H···N14 2.19 Å	0.31
3	C1-O2-C3-C4 166°; C6-C7-N8-N9 66°; C7-N8-N9-C10 93°; N8-N9-C10-F11 52°; O2 on C3 equatorial; N8 on C7 axial	2.36
4	C1-O2-C3-C4 76°; C6-C7-N8-N9 172°; C7-N8-N9-C10 149°; N8-N9-C10-F11 55°; O2 on C3 axial; N8 on C7 equatorial	2.52
5	C1-O2-C3-C4 171°; C6-C7-N8-N9 170°; C7-N8-N9-C10 -58°; N8-N9-C10-F11 -170°; O2 on C3 axial; N8 on C7 equatorial	2.55

**CO[C@H]1CCC[C@@H](NNC(F)(F)F)N1**

conformer	shape	ΔE (kcal/mol)
1	C1-O2-C3-C4 168°; C6-C7-N8-N9 174°; C7-N8-N9-C10 101°; N8-N9-C10-F11 -53°; O2 on C3 equatorial; N8 on C7 equatorial	0.00
2	C1-O2-C3-C4 168°; C6-C7-N8-N9 71°; C7-N8-N9-C10 -143°; N8-N9-C10-F11 66°; O2 on C3 equatorial; N8 on C7 equatorial	2.06
3	C1-O2-C3-C4 168°; C6-C7-N8-N9 -173°; C7-N8-N9-C10 56°; N8-N9-C10-F11 -71°; O2 on C3 equatorial; N8 on C7 equatorial	3.05
4	C1-O2-C3-C4 77°; C6-C7-N8-N9 75°; C7-N8-N9-C10 -116°; N8-N9-C10-F11 174°; O2 on C3 equatorial; N8 on C7 equatorial	3.58